## Calculated conformers (gas phase, atoms numbered as in the SMILES, hydrogens last, ±0.1 kcal/mol)

### C=Cc1c(NS(=O)(=O)c2cnc[nH]2)ccc(C)c1CCC

| conformer | shape | ΔE (kcal/mol) |
| --- | --- | --- |
| 1 | C1-C2-C3-C4 55°; C3-C4-N5-S6 -107°; C4-N5-S6-O7 166°; N5-S6-C9-C10 -67°; C16-C18-C19-C20 89° | 0.00 |
| 2 | C1-C2-C3-C4 -55°; C3-C4-N5-S6 108°; C4-N5-S6-O7 -29°; N5-S6-C9-C10 -106°; C16-C18-C19-C20 -89° | 0.12 |
| 3 | C1-C2-C3-C4 82°; C3-C4-N5-S6 92°; C4-N5-S6-O7 -37°; N5-S6-C9-C10 71°; C16-C18-C19-C20 -89° | 0.62 |
| 4 | C1-C2-C3-C4 -83°; C3-C4-N5-S6 -90°; C4-N5-S6-O7 166°; N5-S6-C9-C10 103°; C16-C18-C19-C20 89° | 0.71 |
| 5 | C1-C2-C3-C4 108°; C3-C4-N5-S6 93°; C4-N5-S6-O7 -36°; N5-S6-C9-C10 71°; C16-C18-C19-C20 82° | 1.11 |

### C=Cc1c(O)c(Cc2c[nH]nn2)cc2c1CC2

| conformer | shape | ΔE (kcal/mol) |
| --- | --- | --- |
| 1 | C1-C2-C3-C4 177°; C3-C4-O5-H21 141°; C4-C6-C7-C8 74°; C6-C7-C8-C9 109°; hydrogen bond O5-H···N12 1.86 Å | 0.00 |
| 2 | C1-C2-C3-C4 -5°; C3-C4-O5-H21 -144°; C4-C6-C7-C8 -74°; C6-C7-C8-C9 -108°; hydrogen bond O5-H···N12 1.85 Å | 1.45 |

### C=Cc1c(O)ccc(NO)c1O[C@H](CCO)[C@@H](SC)C(=O)O

| conformer | shape | ΔE (kcal/mol) |
| --- | --- | --- |
| 1 | C1-C2-C3-C4 -160°; C3-C4-O5-H26 -179°; C7-C8-N9-O10 28°; C8-N9-O10-H30 -127°; C8-C11-O12-C13 -70°; hydrogen bond N9-H···O21 2.13 Å | 0.00 |
| 2 | C1-C2-C3-C4 -109°; C3-C4-O5-H26 11°; C7-C8-N9-O10 4°; C8-N9-O10-H30 -121°; C8-C11-O12-C13 -122° | 1.34 |
| 3 | C1-C2-C3-C4 51°; C3-C4-O5-H26 6°; C7-C8-N9-O10 -102°; C8-N9-O10-H30 -112°; C8-C11-O12-C13 -122° | 1.74 |
| 4 | C1-C2-C3-C4 47°; C3-C4-O5-H26 7°; C7-C8-N9-O10 -44°; C8-N9-O10-H30 -66°; C8-C11-O12-C13 -120°; hydrogen bond N9-H···O21 2.12 Å | 2.10 |
| 5 | C1-C2-C3-C4 49°; C3-C4-O5-H26 6°; C7-C8-N9-O10 116°; C8-N9-O10-H30 115°; C8-C11-O12-C13 -115°; hydrogen bond O10-H···O21 1.91 Å; hydrogen bond O16-H···O21 1.92 Å | 2.26 |